Vibrations (calculated, isolated molecules, harmonic)

O=C(O)c1ncnn1C(F)F, C4H3F2N3O2

Vibrational wavenumbers, cm⁻¹: 40, 74, 136, 166, 194, 250, 343, 422, 465, 557, 648, 659, 675, 700, 740, 800, 862, 916, 985, 1079, 1163, 1170, 1186, 1247, 1312, 1323, 1374, 1411, 1416, 1451, 1528, 1553, 1840, 3180, 3283, 3675
Zero-point energy: 2.407 eV
Entropy at 298.15 K (vibrations below 60 cm^-1 counted as 60): 397.4 J/(mol K)
Rotational constants (GHz): 1.693, 0.963, 0.688

O=C(O)CCOC(=O)OC[SiH3], C5H10O5Si

Vibrational wavenumbers, cm⁻¹: 26, 36, 50, 72, 102, 116, 124, 177, 194, 250, 320, 340, 463, 513, 515, 529, 626, 656, 656, 702, 784, 806, 815, 868, 911, 938, 959, 962, 975, 1014, 1094, 1108, 1151, 1178, 1253, 1258, 1287, 1303, 1338, 1355, 1396, 1454, 1477, 1486, 1504, 1799, 1814, 2260, 2272, 2277, 3052, 3070, 3102, 3107, 3118, 3170, 3770
Zero-point energy: 4.213 eV
Entropy at 298.15 K (vibrations below 60 cm^-1 counted as 60): 479.9 J/(mol K)
Rotational constants (GHz): 3.520, 0.286, 0.282

C=C(C)[C@H]1C[C@H]1/C=C/Oc1ccccc1, C14H16O

Vibrational wavenumbers, cm⁻¹: 21, 40, 48, 60, 76, 150, 190, 199, 223, 264, 290, 297, 386, 419, 422, 434, 501, 510, 533, 580, 622, 626, 703, 705, 768, 781, 818, 837, 844, 856, 894, 908, 915, 928, 958, 973, 980, 997, 998, 1017, 1043, 1048, 1062, 1070, 1098, 1115, 1129, 1139, 1171, 1188, 1195, 1221, 1265, 1269, 1276, 1325, 1338, 1355, 1405, 1416, 1430, 1449, 1487, 1491, 1496, 1501, 1530, 1639, 1649, 1703, 1728, 3027, 3088, 3128, 3138, 3145, 3148, 3157, 3161, 3177, 3184, 3191, 3204, 3209, 3214, 3235, 3237
Zero-point energy: 7.107 eV
Entropy at 298.15 K (vibrations below 60 cm^-1 counted as 60): 504.5 J/(mol K)
Rotational constants (GHz): 1.665, 0.221, 0.205

C=C(C)[C@H]1C[C@@H]1/C=C\Oc1ccccc1, C14H16O

Vibrational wavenumbers, cm⁻¹: 20, 27, 38, 54, 94, 124, 178, 190, 217, 260, 295, 325, 393, 420, 435, 476, 499, 519, 533, 573, 622, 684, 704, 711, 764, 767, 796, 834, 839, 882, 903, 909, 912, 937, 946, 954, 981, 999, 1016, 1019, 1035, 1044, 1064, 1068, 1074, 1099, 1112, 1132, 1170, 1187, 1198, 1224, 1257, 1267, 1286, 1324, 1328, 1354, 1404, 1421, 1445, 1460, 1487, 1491, 1500, 1503, 1531, 1639, 1649, 1703, 1721, 3028, 3089, 3128, 3134, 3146, 3149, 3168, 3184, 3185, 3191, 3193, 3205, 3209, 3214, 3236, 3238
Zero-point energy: 7.112 eV
Entropy at 298.15 K (vibrations below 60 cm^-1 counted as 60): 504.0 J/(mol K)
Rotational constants (GHz): 1.460, 0.232, 0.215

Brc1cc(-c2ccncc2)[nH]n1, C8H6BrN3

Vibrational wavenumbers, cm⁻¹: 42, 76, 91, 193, 227, 279, 329, 381, 421, 457, 513, 548, 670, 675, 693, 698, 751, 806, 840, 879, 967, 981, 988, 1005, 1009, 1076, 1091, 1109, 1166, 1199, 1244, 1248, 1306, 1355, 1394, 1426, 1437, 1482, 1523, 1593, 1612, 1658, 3175, 3179, 3193, 3204, 3282, 3674
Zero-point energy: 3.543 eV
Entropy at 298.15 K (vibrations below 60 cm^-1 counted as 60): 418.2 J/(mol K)
Rotational constants (GHz): 2.919, 0.254, 0.236

C#CC/C=N/CC(=C)C, C8H11N

Vibrational wavenumbers, cm⁻¹: 30, 59, 78, 91, 180, 216, 285, 301, 327, 399, 413, 457, 550, 588, 646, 660, 726, 830, 855, 917, 956, 975, 991, 1009, 1044, 1072, 1082, 1116, 1233, 1245, 1312, 1319, 1355, 1398, 1415, 1455, 1468, 1481, 1492, 1504, 1709, 1728, 2179, 2994, 3022, 3035, 3043, 3054, 3103, 3113, 3134, 3142, 3231, 3465
Zero-point energy: 4.555 eV
Entropy at 298.15 K (vibrations below 60 cm^-1 counted as 60): 422.7 J/(mol K)
Rotational constants (GHz): 5.162, 0.585, 0.566